## Bond dissociation enthalpies (computed, gas phase, 298.15 K, from a machine-learned potential, ±2 kJ/mol)

### C=CCS(=O)(=O)NCC=O

bond,radicals formed,bond dissociation enthalpy (kJ/mol)
C-C,[CH]=C + [CH2]S(=O)(=O)NCC=O,432.9
C-S,[CH2]C=C + O=CCN[S](=O)=O,254.4
N-S,C=CC[S](=O)=O + [NH]CC=O,313.8
C-N,C=CCS([NH])(=O)=O + [CH2]C=O,343.1
C-C,[CH2]NS(=O)(=O)CC=C + [CH]=O,327.4
C-H,[CH]=CCS(=O)(=O)NCC=O + [H],467.6
C-H,C=[C]CS(=O)(=O)NCC=O + [H],461.4
C-H,C=C[CH]S(=O)(=O)NCC=O + [H],365.0
N-H,C=CCS(=O)(=O)[N]CC=O + [H],436.1
C-H,C=CCS(=O)(=O)N[CH]C=O + [H],337.6
C-H,C=CCS(=O)(=O)NC[C]=O + [H],382.7

### COC(C)(O)Oc1ccccc1

bond,radicals formed,bond dissociation enthalpy (kJ/mol)
C-O,[CH3] + CC([O])(O)Oc1ccccc1,369.9
C-O,C[O] + C[C](O)Oc1ccccc1,383.5
C-C,CO[C](O)Oc1ccccc1 + [CH3],378.7
C-O,CO[C](C)Oc1ccccc1 + [OH],424.1
C-O,CO[C](C)O + [O]c1ccccc1,302.7
C-O,COC(C)([O])O + [c]1ccccc1,436.9
C-H,[CH2]OC(C)(O)Oc1ccccc1 + [H],409.9
C-H,[CH2]C(O)(OC)Oc1ccccc1 + [H],435.0
O-H,COC(C)([O])Oc1ccccc1 + [H],465.4
C-H,COC(C)(O)Oc1[c]cccc1 + [H],478.2
C-H,COC(C)(O)Oc1c[c]ccc1 + [H],470.3
C-H,COC(C)(O)Oc1cc[c]cc1 + [H],474.9

### C=CC(SC=CCl)C(F)(F)F

bond,radicals formed,bond dissociation enthalpy (kJ/mol)
C-C,[CH]=C + FC(F)(F)[CH]SC=CCl,391.2
C-S,C=C[CH]C(F)(F)F + [S]C=CCl,208.9
C-S,C=CC([S])C(F)(F)F + [CH]=CCl,363.8
C-Cl,[CH]=CSC(C=C)C(F)(F)F + [Cl],397.5
C-C,C=C[CH]SC=CCl + F[C](F)F,325.8
C-F,C=CC(SC=CCl)[C](F)F + [F],522.3
C-H,[CH]=CC(SC=CCl)C(F)(F)F + [H],467.3
C-H,C=[C]C(SC=CCl)C(F)(F)F + [H],457.6
C-H,C=C[C](SC=CCl)C(F)(F)F + [H],348.4
C-H,C=CC(S[C]=CCl)C(F)(F)F + [H],436.4
C-H,C=CC(SC=[C]Cl)C(F)(F)F + [H],457.6